A molecule relaxed and distorted, computed positions (Å). Atoms in the order of the SMILES, hydrogens last

O=C(NCl)NC(F)(F)F

0.344 eV higher:
atom x y z
O1 0.634 0.382 -1.643
C2 -0.175 -0.071 -0.879
N3 -1.294 -0.661 -1.327
Cl4 -2.762 -0.696 -0.408
N5 -0.042 -0.098 0.463
C6 1.110 0.446 1.119
F7 1.403 1.689 0.911
F8 1.049 0.263 2.400
F9 2.230 -0.256 0.720
H10 -1.580 -0.343 -2.251
H11 -0.770 -0.471 1.111

Relaxed:
atom x y z
O1 0.637 0.362 -1.679
C2 -0.163 -0.074 -0.892
N3 -1.317 -0.723 -1.350
Cl4 -2.705 -0.775 -0.348
N5 -0.009 -0.064 0.469
C6 1.168 0.417 1.078
F7 1.385 1.699 0.821
F8 1.020 0.272 2.396
F9 2.250 -0.254 0.707
H10 -1.564 -0.395 -2.274
H11 -0.703 -0.464 1.074